Relaxed molecules, calculated positions (Å). Atoms in the order of the SMILES, hydrogens last

atom	x (Å)	y (Å)	z (Å)
C1	4.169	-1.043	0.032
C2	2.899	-0.622	-0.041
C3	1.782	-1.532	0.099
C4	0.477	-1.191	0.066
C5	-0.534	-2.287	0.223
O6	-0.205	-3.455	0.233
C7	-1.992	-1.887	0.405
N8	-2.906	-2.979	0.649
C9	0.025	0.215	-0.084
C10	-0.593	0.642	-1.262
C11	-1.012	1.957	-1.411
C12	-0.803	2.838	-0.362
N13	-1.241	4.232	-0.513
O14	-1.801	4.539	-1.555
O15	-1.018	4.998	0.412
C16	-0.191	2.453	0.819
C17	0.221	1.134	0.950
H18	4.400	-2.085	0.207
H19	4.997	-0.359	-0.080
H20	2.688	0.425	-0.217
H21	2.006	-2.585	0.230
H22	-2.311	-1.335	-0.483
H23	-2.046	-1.166	1.225
H24	-2.829	-3.653	-0.101
H25	-2.615	-3.480	1.479
H26	-0.736	-0.058	-2.074
H27	-1.485	2.304	-2.316
H28	-0.047	3.176	1.607
H29	0.701	0.809	1.863

Bonds of each atom but hydrogen, with their lengths:
C1: C2 1.340, H18 1.082, H19 1.080
C2: C1 1.340, C3 1.448, H20 1.082
C3: C2 1.448, C4 1.349, H21 1.085
C4: C3 1.349, C5 1.499, C9 1.484
C5: C4 1.499, O6 1.213, C7 1.523
O6: C5 1.213
C7: C5 1.523, N8 1.445, H22 1.093, H23 1.093
N8: C7 1.445, H24 1.011, H25 1.012
C9: C4 1.484, C10 1.397, C17 1.397
C10: C9 1.397, C11 1.388, H26 1.082
C11: C10 1.388, C12 1.386, H27 1.079
C12: C11 1.386, N13 1.469, C16 1.385
N13: C12 1.469, O14 1.222, O15 1.222
O14: N13 1.222
O15: N13 1.222
C16: C12 1.385, C17 1.388, H28 1.079
C17: C9 1.397, C16 1.388, H29 1.081

Double bonds: C1=C2, C3=C4, C5=O6, N13=O14
Aromatic bonds: C9:C10, C9:C17, C10:C11, C11:C12, C12:C16, C16:C17

C3=C4 E: C2 and C5 on opposite sides

SMILES: C=C/C=C(/C(=O)CN)c1ccc([N+](=O)[O-])cc1

---

atom	x (Å)	y (Å)	z (Å)
C1	3.246	0.809	0.390
C2	2.900	-0.395	0.853
C3	1.514	-0.890	1.025
O4	1.338	-2.023	1.443
C5	0.373	-0.004	0.682
C6	-0.879	-0.441	0.831
C7	-2.089	0.354	0.492
O8	-1.717	1.674	0.181
S9	-3.033	-0.443	-0.846
C10	-1.758	-0.524	-2.119
H11	2.517	1.549	0.093
H12	4.286	1.083	0.294
H13	3.654	-1.115	1.142
H14	0.551	0.998	0.323
H15	-1.050	-1.447	1.196
H16	-2.789	0.325	1.334
H17	-2.499	2.118	-0.157
H18	-1.308	0.454	-2.263
H19	-2.260	-0.828	-3.034
H20	-0.996	-1.255	-1.862

Bonds of each atom but hydrogen, with their lengths:
C1: C2 1.336, H11 1.080, H12 1.080
C2: C1 1.336, C3 1.482, H13 1.082
C3: C2 1.482, O4 1.220, C5 1.485
O4: C3 1.220
C5: C3 1.485, C6 1.334, H14 1.079
C6: C5 1.334, C7 1.487, H15 1.084
C7: C6 1.487, O8 1.406, S9 1.821, H16 1.095
O8: C7 1.406, H17 0.961
S9: C7 1.821, C10 1.804
C10: S9 1.804, H18 1.086, H19 1.087, H20 1.087

Double bonds: C1=C2, C3=O4, C5=C6

C7 [C@@H]: H16, O8, S9 clockwise seen from C6
C5=C6 E: C3 and C7 on opposite sides

SMILES: C=CC(=O)/C=C/[C@@H](O)SC